## Reaction energies (calculated, isolated molecules, 298.15 K, ±3 kJ/mol)

| reaction | heat of reaction (kJ/mol) | ΔG (kJ/mol) |
| --- | --- | --- |
| CSCC(CC=O)c1ccc(Cl)cc1 + ClCl → CSCC(Cl)(CC=O)c1ccc(Cl)cc1 + Cl | -120.0 | -115.3 |
| CSCC(CC=O)c1ccc(Cl)cc1 + O[N+](=O)[O-] → CSCC(CC=O)c1ccc(Cl)c([N+](=O)[O-])c1 + O | -100.7 | -93.4 |
| CSCC(CC=O)c1ccc(Cl)cc1 + CO → COC(O)CC(CSC)c1ccc(Cl)cc1 | -51.4 | 3.4 |
| CSCC(CC=O)c1ccc(Cl)cc1 + C#N → CSCC(CC(O)C#N)c1ccc(Cl)cc1 | -57.9 | -8.9 |
| CSCC(CC=O)c1ccc(Cl)cc1 + ClCl → O=CCC(CSCCl)c1ccc(Cl)cc1 + Cl | -119.5 | -115.1 |
| CSCC(CC=O)c1ccc(Cl)cc1 + [H][H] → CSCC(CCO)c1ccc(Cl)cc1 | -70.7 | -35.5 |
| CSCC(CC=O)c1ccc(Cl)cc1 + C → CC=O + CSCC(C)c1ccc(Cl)cc1 | 8.3 | -1.2 |
| CSCC(CC=O)c1ccc(Cl)cc1 + OO → CS(=O)CC(CC=O)c1ccc(Cl)cc1 + O | -223.2 | -215.6 |
| C[Si](C)(C)C(CC=O)CCCO + OO → C[Si](C)(C)C(CCCO)CC(=O)O + O | -367.1 | -364.5 |
| C[Si](C)(C)C(CC=O)CCCO + C → CC(CC=O)[Si](C)(C)C + CCCO | 13.9 | -1.5 |
| C[Si](C)(C)C(CC=O)CCCO + O → C[Si](C)(C)C(CCCO)CC(O)O | -25.2 | 23.1 |
| C[Si](C)(C)C(CC=O)CCCO + ClCl → C[Si](C)(C)C(CC=O)CCC(O)Cl + Cl | -143.6 | -137.8 |
| C[Si](C)(C)C(CC=O)CCCO + C → CCCCO + C[Si](C)(C)CCC=O | 10.2 | -7.9 |
| C[Si](C)(C)C(CC=O)CCCO + CO → COC(O)CC(CCCO)[Si](C)(C)C | -39.1 | 11.4 |
| C[Si](C)(C)C(CC=O)CCCO → C=CCC(CC=O)[Si](C)(C)C + O | 35.1 | -14.3 |
| C[Si](C)(C)C(CC=O)CCCO + C#N → C[Si](C)(C)C(CCCO)CC(O)C#N | -50.1 | -0.4 |
| C[Si](C)(C)CC(CC=O)C(=O)O + [H][H] → C[Si](C)(C)CC(CCO)C(=O)O | -68.2 | -32.1 |
| C[Si](C)(C)CC(CC=O)C(=O)O + CN → CNC(=O)C(CC=O)C[Si](C)(C)C + O | -37.3 | -32.2 |
| C[Si](C)(C)CC(CC=O)C(=O)O + O → C[Si](C)(C)CC(CC(O)O)C(=O)O | -30.1 | 20.8 |
| C[Si](C)(C)CC(CC=O)C(=O)O + C → CC(=O)O + C[Si](C)(C)CCCC=O | 14.8 | 1.0 |
| C[Si](C)(C)CC(CC=O)C(=O)O + CN → CN=CCC(C[Si](C)(C)C)C(=O)O + O | -20.6 | -14.1 |
| C[Si](C)(C)CC(CC=O)C(=O)O + C#N → C[Si](C)(C)CC(CC(O)C#N)C(=O)O | -55.2 | -4.3 |
| C[Si](C)(C)CC(CC=O)C(=O)O → C[Si](C)(C)CCCC=O + O=C=O | -23.2 | -70.5 |
| C[Si](C)(C)CC(CC=O)C(=O)O + C → CC(C[Si](C)(C)C)C(=O)O + CC=O | 11.1 | 1.0 |